Computed bond strengths (isolated molecules, 298.15 K, some bonds left out, machine-learned potential, ±2 kJ/mol):

**CSCC1CCCS1**

bond	radicals formed	bond dissociation enthalpy (kJ/mol)
C-H	CSCC1[CH]CCS1 + hydrogen atom ([H])	414.9
C-H	CSCC1C[CH]CS1 + hydrogen atom ([H])	411.0
C-H	[CH2]SCC1CCCS1 + hydrogen atom ([H])	390.8
C-H	CS[CH]C1CCCS1 + hydrogen atom ([H])	386.0
C-H	CSCC1CC[CH]S1 + hydrogen atom ([H])	382.9
C-H	CSC[C]1CCCS1 + hydrogen atom ([H])	373.0
C-C	[CH2]SC + [CH]1CCCS1	310.1
C-S	methyl radical ([CH3]) + [S]CC1CCCS1	306.8
C-S	C[S] + [CH2]C1CCCS1	303.8

**CSCOC(=O)C1CC1**

bond	radicals formed	bond dissociation enthalpy (kJ/mol)
C-H	CSCOC(=O)C1[CH]C1 + hydrogen atom ([H])	463.4
C-H	CSCOC(=O)[C]1CC1 + hydrogen atom ([H])	454.9
C-C	CSCO[C]=O + [CH]1CC1	436.3
C-O	CSC[O] + O=[C]C1CC1	405.5
C-H	[CH2]SCOC(=O)C1CC1 + hydrogen atom ([H])	398.2
C-H	CS[CH]OC(=O)C1CC1 + hydrogen atom ([H])	392.9
C-O	[CH2]SC + [O]C(=O)C1CC1	337.0
C-S	methyl radical ([CH3]) + O=C(OC[S])C1CC1	304.9
C-S	C[S] + [CH2]OC(=O)C1CC1	298.6

**CSCOc1nnno1**

bond	radicals formed	bond dissociation enthalpy (kJ/mol)
C-H	CS[CH]Oc1nnno1 + hydrogen atom ([H])	402.9
C-H	[CH2]SCOc1nnno1 + hydrogen atom ([H])	400.4
C-S	methyl radical ([CH3]) + [S]COc1nnno1	311.7
C-S	C[S] + [CH2]Oc1nnno1	310.7
C-O	[CH2]SC + [O]c1nnno1	285.3